Bonds broken and formed, computed (isolated molecules, 298.15 K, bond dissociation enthalpies in kJ/mol, ±1.8 kJ/mol)

CC(O)B(O)O + water (O) -> CC(OO)B(O)O + hydrogen ([H][H])
Broken: O-H in CC(O)B(O)O 427.8, O-H in water (O) 496.4
Formed: O-O in CC(OO)B(O)O 159.3, H-H in hydrogen ([H][H]) 435.4
ΔH = 924.2 - 594.7 = 329.5 kJ/mol